**Conformers of CC(C)c1sncc1C(C)(C)[C@H](Oc1c[nH]cn1)N(C)C (calculated, isolated molecules, atoms numbered as in the SMILES, hydrogens last, from a machine-learned potential, ±0.4 kJ/mol)**

{"conformer": "1", "shape": "C1-C2-C4-S5 63°; C7-C8-C9-C10 -13°; C8-C9-C12-O13 66°; C9-C12-O13-C14 154°; C12-O13-C14-C15 147°", "relative_energy_kj_per_mol": 0.00}
{"conformer": "2", "shape": "C1-C2-C4-S5 46°; C7-C8-C9-C10 128°; C8-C9-C12-O13 -174°; C9-C12-O13-C14 155°; C12-O13-C14-C15 172°", "relative_energy_kj_per_mol": 6.72}
{"conformer": "3", "shape": "C1-C2-C4-S5 33°; C7-C8-C9-C10 -31°; C8-C9-C12-O13 -49°; C9-C12-O13-C14 111°; C12-O13-C14-C15 -134°", "relative_energy_kj_per_mol": 7.14}
{"conformer": "4", "shape": "C1-C2-C4-S5 80°; C7-C8-C9-C10 -130°; C8-C9-C12-O13 -61°; C9-C12-O13-C14 153°; C12-O13-C14-C15 -180°", "relative_energy_kj_per_mol": 10.92}
{"conformer": "5", "shape": "C1-C2-C4-S5 77°; C7-C8-C9-C10 -128°; C8-C9-C12-O13 -62°; C9-C12-O13-C14 155°; C12-O13-C14-C15 -10°", "relative_energy_kj_per_mol": 22.63}